**Heats of reaction (computed, isolated molecules, 298.15 K, machine-learned potential, ±0.6 kcal/mol)**

reaction	type	reaction enthalpy (kcal/mol)
CN(C)CC=CO + O = CN(C)CCC(O)O	addition of water to the C=C bond	-14.1
COC(=O)c1cncc(SC)c1 + O[N+](=O)[O-] = COC(=O)c1cc(SC)cnc1[N+](=O)[O-] + O	nitration of the aromatic ring with nitric acid	-23.4
CCC1CCCC1CC + ClCl = CCC1CC(Cl)CC1CC + Cl	chlorination of a saturated carbon	-32.2